Computed conformers (gas phase, atoms numbered as in the SMILES, hydrogens last, machine-learned potential, ±0.1 kcal/mol):

**CS(=O)(=O)/C(=N\O)c1ccoc1**

| conformer | shape | ΔE (kcal/mol) |
| --- | --- | --- |
| 1 | C1-S2-C5-N6 102°; C5-N6-O7-H16 5°; S2-C5-C8-C9 161°; hydrogen bond O7-H···O3 1.73 Å | 0.00 |
| 2 | C1-S2-C5-N6 -60°; C5-N6-O7-H16 -177°; S2-C5-C8-C9 174° | 0.08 |
| 3 | C1-S2-C5-N6 -63°; C5-N6-O7-H16 -175°; S2-C5-C8-C9 34° | 2.07 |

**C[C@H](CCO)CCc1ccccc1**

| conformer | shape | ΔE (kcal/mol) |
| --- | --- | --- |
| 1 | C1-C2-C3-C4 76°; C2-C3-C4-O5 71°; C3-C4-O5-H22 -61°; C1-C2-C6-C7 -169°; C2-C6-C7-C8 59° | 0.00 |
| 2 | C1-C2-C3-C4 171°; C2-C3-C4-O5 -177°; C3-C4-O5-H22 57°; C1-C2-C6-C7 -62°; C2-C6-C7-C8 -60° | 0.99 |
| 3 | C1-C2-C3-C4 58°; C2-C3-C4-O5 56°; C3-C4-O5-H22 62°; C1-C2-C6-C7 -174°; C2-C6-C7-C8 174° | 1.08 |
| 4 | C1-C2-C3-C4 172°; C2-C3-C4-O5 171°; C3-C4-O5-H22 -65°; C1-C2-C6-C7 57°; C2-C6-C7-C8 68° | 1.37 |
| 5 | C1-C2-C3-C4 178°; C2-C3-C4-O5 -177°; C3-C4-O5-H22 58°; C1-C2-C6-C7 67°; C2-C6-C7-C8 -179° | 1.40 |

**C(=N/[C@H]1CS[C@H]2CCCCC[C@H]2C1)/c1nccs1**

| conformer | shape | ΔE (kcal/mol) |
| --- | --- | --- |
| 1 | C1-N2-C3-C4 153°; N2-C1-C14-N15 11°; N2 on C3 equatorial; C7 on C6 axial; C11 on C12 equatorial | 0.00 |
| 2 | C1-N2-C3-C4 91°; N2-C1-C14-N15 176°; N2 on C3 equatorial; C7 on C6 axial; C11 on C12 equatorial | 2.02 |
| 3 | C1-N2-C3-C4 155°; N2-C1-C14-N15 9° | 3.15 |
| 4 | C1-N2-C3-C4 89°; N2-C1-C14-N15 -10° | 3.20 |
| 5 | C1-N2-C3-C4 84°; N2-C1-C14-N15 -10° | 4.68 |

**C(=N/[C@H]1CS[C@H]2CCCCC[C@@H]2C1)/c1nccs1**

| conformer | shape | ΔE (kcal/mol) |
| --- | --- | --- |
| 1 | C1-N2-C3-C4 150°; N2-C1-C14-N15 11° | 0.00 |
| 2 | C1-N2-C3-C4 150°; N2-C1-C14-N15 12° | 1.16 |
| 3 | C1-N2-C3-C4 152°; N2-C1-C14-N15 10° | 1.19 |
| 4 | C1-N2-C3-C4 89°; N2-C1-C14-N15 -9° | 1.62 |
| 5 | C1-N2-C3-C4 88°; N2-C1-C14-N15 -12° | 1.69 |

**C(=N/[C@H]1CS[C@@H]2CCCCC[C@@H]2C1)/c1nccs1**

| conformer | shape | ΔE (kcal/mol) |
| --- | --- | --- |
| 1 | C1-N2-C3-C4 150°; N2-C1-C14-N15 -173° | 0.00 |
| 2 | C1-N2-C3-C4 153°; N2-C1-C14-N15 9° | 0.23 |
| 3 | C1-N2-C3-C4 148°; N2-C1-C14-N15 11° | 1.68 |
| 4 | C1-N2-C3-C4 153°; N2-C1-C14-N15 8° | 1.76 |
| 5 | C1-N2-C3-C4 88°; N2-C1-C14-N15 -12° | 2.55 |

**C#CC[C@H](C(=C)C)C(=O)O**

| conformer | shape | ΔE (kcal/mol) |
| --- | --- | --- |
| 1 | C2-C3-C4-C5 -58°; C3-C4-C5-C6 130°; C3-C4-C8-O9 33°; C4-C8-O10-H20 -177° | 0.00 |
| 2 | C2-C3-C4-C5 -171°; C3-C4-C5-C6 127°; C3-C4-C8-O9 39°; C4-C8-O10-H20 -178° | 0.19 |
| 3 | C2-C3-C4-C5 -175°; C3-C4-C5-C6 -17°; C3-C4-C8-O9 -143°; C4-C8-O10-H20 178° | 1.08 |
| 4 | C2-C3-C4-C5 -65°; C3-C4-C5-C6 -20°; C3-C4-C8-O9 -147°; C4-C8-O10-H20 177° | 1.65 |
| 5 | C2-C3-C4-C5 79°; C3-C4-C5-C6 121°; C3-C4-C8-O9 125°; C4-C8-O10-H20 179° | 1.85 |